Conformers (computed, gas phase, atoms numbered as in the SMILES, hydrogens last, from a machine-learned potential, ±0.4 kJ/mol):

OC(O)(Cc1ccncc1)c1ccncc1:

{"conformer": "1", "shape": "H17-O1-C2-O3 -65°; O1-C2-O3-H18 -56°; O1-C2-C4-C5 -54°; C2-C4-C5-C6 94°; O1-C2-C11-C12 158°", "energy_above_the_lowest_kj_per_mol": 0.0}
{"conformer": "2", "shape": "H17-O1-C2-O3 -58°; O1-C2-O3-H18 -62°; O1-C2-C4-C5 175°; C2-C4-C5-C6 81°; O1-C2-C11-C12 -32°", "energy_above_the_lowest_kj_per_mol": 1.9}
{"conformer": "3", "shape": "H17-O1-C2-O3 63°; O1-C2-O3-H18 58°; O1-C2-C4-C5 64°; C2-C4-C5-C6 99°; O1-C2-C11-C12 150°", "energy_above_the_lowest_kj_per_mol": 2.0}
{"conformer": "4", "shape": "H17-O1-C2-O3 62°; O1-C2-O3-H18 54°; O1-C2-C4-C5 178°; C2-C4-C5-C6 -95°; O1-C2-C11-C12 145°", "energy_above_the_lowest_kj_per_mol": 3.4}

C#CC[P@@H]CC(F)F:

{"conformer": "1", "shape": "C2-C3-P4-C5 59°; C3-P4-C5-C6 44°; P4-C5-C6-F7 176°", "energy_above_the_lowest_kj_per_mol": 0.0}
{"conformer": "2", "shape": "C2-C3-P4-C5 -48°; C3-P4-C5-C6 179°; P4-C5-C6-F7 -63°", "energy_above_the_lowest_kj_per_mol": 0.1}
{"conformer": "3", "shape": "C2-C3-P4-C5 69°; C3-P4-C5-C6 -179°; P4-C5-C6-F7 -64°", "energy_above_the_lowest_kj_per_mol": 1.7}
{"conformer": "4", "shape": "C2-C3-P4-C5 -162°; C3-P4-C5-C6 -87°; P4-C5-C6-F7 -179°", "energy_above_the_lowest_kj_per_mol": 2.2}
{"conformer": "5", "shape": "C2-C3-P4-C5 -167°; C3-P4-C5-C6 180°; P4-C5-C6-F7 -63°", "energy_above_the_lowest_kj_per_mol": 5.4}

CC(=O)[C@@H]1CCCC[C@@H]1C:

{"conformer": "1", "shape": "C1-C2-C4-C5 -172°; C2 on C4 equatorial; C10 on C9 axial", "energy_above_the_lowest_kj_per_mol": 0.0}
{"conformer": "2", "shape": "C1-C2-C4-C5 -88°; C2 on C4 axial; C10 on C9 equatorial", "energy_above_the_lowest_kj_per_mol": 1.2}
{"conformer": "3", "shape": "C1-C2-C4-C5 -35°; C2 on C4 equatorial; C10 on C9 axial", "energy_above_the_lowest_kj_per_mol": 4.7}
{"conformer": "4", "shape": "C1-C2-C4-C5 17°; C2 on C4 equatorial; C10 on C9 axial", "energy_above_the_lowest_kj_per_mol": 5.3}
{"conformer": "5", "shape": "C1-C2-C4-C5 43°; C2 on C4 axial; C10 on C9 equatorial", "energy_above_the_lowest_kj_per_mol": 13.9}